**Calculated reaction energies (isolated molecules, 298.15 K, machine-learned potential, ±2 kJ/mol)**

| reaction | ΔH (kJ/mol) | ΔG (kJ/mol) |
| --- | --- | --- |
| CC=CCCl + bromine (BrBr) = CC(Br)C(Br)CCl | -120 | -70 |
| CC=CCOC(C)=O + hydrogen bromide (Br) = CCC(Br)COC(C)=O | -73 | -26 |